# Geometry and vibrations of C=CC(=C)CF, C5H7F (calculated, gas phase, Å, at the energy minimum)

Vibrational wavenumbers, cm⁻¹: 117, 150, 222, 316, 377, 487, 550, 635, 781, 845, 923, 929, 962, 1017, 1047, 1054, 1111, 1284, 1315, 1325, 1425, 1446, 1473, 1510, 1649, 1697, 3046, 3092, 3156, 3161, 3165, 3247, 3262
Zero-point energy: 66.9 kcal/mol
Entropy at 298.15 K (vibrations below 60 cm^-1 counted as 60): 330.8 J/(mol K)
Rotational constants (GHz): 6.365, 2.516, 1.824

13
C5H7F
C 0.2985 0.5789 -1.2337
H 0.5220 -2.0079 -0.8631
H -0.7833 1.4507 1.9385
C -0.1275 -0.8571 0.7991
C 0.2102 -1.9900 0.1719
C -0.1233 0.4749 0.1998
H 0.1813 -2.9371 0.6891
H -0.4327 -0.8999 1.8378
F 0.2604 1.8868 -1.6769
H -0.4793 2.5385 0.4670
C -0.4818 1.5534 0.9057
H 1.3190 0.2153 -1.3620
H -0.3636 -0.0066 -1.8733